# Bonds broken and formed (calculated, isolated molecules, 298.15 K, bond dissociation enthalpies in kJ/mol, ±2 kJ/mol)

C=CCC(=O)ON=CCl + OO (hydrogen peroxide) → C=CCC(=O)OO + ON=CCl: ΔH -32.9 kJ/mol
  broken: O-N in C=CCC(=O)ON=CCl 215.9, O-O in OO (hydrogen peroxide) 209.5
  formed: O-O in C=CCC(=O)OO 193.0, N-O in ON=CCl 265.3